# Calculated geometry (gas phase, Å, at the energy minimum)

27
C9H17P
H 1.032 -0.294 3.235
C 1.236 0.186 1.093
H -2.319 1.890 -2.965
H -0.239 -1.035 -1.618
C 3.048 -0.429 2.708
H 0.747 1.164 1.156
P -1.002 1.202 -1.047
H 0.797 0.953 -2.703
C 0.229 -0.832 0.583
H -1.137 -1.806 2.108
C -0.608 -0.565 -0.703
H 0.723 -1.801 0.475
H 3.376 -0.713 3.698
H -1.644 0.270 -3.231
H -1.421 -0.079 1.796
H -1.824 -2.333 -0.244
H 3.805 -0.338 1.940
C -1.795 -1.273 0.006
H 0.337 2.649 -2.459
H -2.790 -0.851 -0.131
C -2.103 0.932 -2.494
C 0.516 1.699 -1.957
H -3.048 0.499 -2.168
C 1.765 -0.194 2.440
H 2.068 0.279 0.391
H 1.344 1.838 -1.264
C -1.094 -1.021 1.356

Structure: C=CC[C@H]1CC[C@H]1P(C)C